**Effects of one substituent, computed (isolated molecules, 298.15 K, from a machine-learned potential, ±0.02 eV)**

Bond dissociation enthalpy:

substituent: molecule; product; bond dissociation enthalpy (eV)
- cyano: N#CCNS(=O)(=O)c1cccc(C(=O)O)c1; N#CCNS(=O)(=O)c1[c]ccc(C(=O)O)c1 + [H]; 4.985
- dimethylamino: CN(C)CNS(=O)(=O)c1cccc(C(=O)O)c1; CN(C)CNS(=O)(=O)c1[c]ccc(C(=O)O)c1 + [H]; 4.957
- nitro: O=C(O)c1cccc(S(=O)(=O)NC[N+](=O)[O-])c1; O=C(O)c1cc[c]c(S(=O)(=O)NC[N+](=O)[O-])c1 + [H]; 4.982
- acetamido: CC(=O)NCNS(=O)(=O)c1cccc(C(=O)O)c1; CC(=O)NCNS(=O)(=O)c1[c]ccc(C(=O)O)c1 + [H]; 4.980
- carbamoyl: NC(=O)CNS(=O)(=O)c1cccc(C(=O)O)c1; NC(=O)CNS(=O)(=O)c1[c]ccc(C(=O)O)c1 + [H]; 4.980
- fluoro: O=C(O)c1cccc(S(=O)(=O)NCF)c1; O=C(O)c1cc[c]c(S(=O)(=O)NCF)c1 + [H]; 4.970
- cyclopropyl: O=C(O)c1cccc(S(=O)(=O)NCC2CC2)c1; O=C(O)c1cc[c]c(S(=O)(=O)NCC2CC2)c1 + [H]; 4.967
- aminomethyl: NCCNS(=O)(=O)c1cccc(C(=O)O)c1; NCCNS(=O)(=O)c1[c]ccc(C(=O)O)c1 + [H]; 4.950
- methylthio: CSCNS(=O)(=O)c1cccc(C(=O)O)c1; CSCNS(=O)(=O)c1[c]ccc(C(=O)O)c1 + [H]; 4.969
- chloro: O=C(O)c1cccc(S(=O)(=O)NCCl)c1; O=C(O)c1cc[c]c(S(=O)(=O)NCCl)c1 + [H]; 4.964
- mercapto: O=C(O)c1cccc(S(=O)(=O)NCS)c1; O=C(O)c1cc[c]c(S(=O)(=O)NCS)c1 + [H]; 4.977
- carboxy: O=C(O)CNS(=O)(=O)c1cccc(C(=O)O)c1; O=C(O)CNS(=O)(=O)c1[c]ccc(C(=O)O)c1 + [H]; 4.974

- hydroxy: ON1CCC(S)CC1; ON1C[CH]C(S)CC1 + [H]; 4.325
- methylthio: CSN1CCC(S)CC1; CSN1C[CH]C(S)CC1 + [H]; 4.385
- mercapto: SC1CCN(S)CC1; SC1[CH]CN(S)CC1 + [H]; 4.375
- carbamoyl: NC(=O)N1CCC(S)CC1; NC(=O)N1C[CH]C(S)CC1 + [H]; 4.394
- nitro: O=[N+]([O-])N1CCC(S)CC1; O=[N+]([O-])N1C[CH]C(S)CC1 + [H]; 4.368
- hydroxymethyl: OCN1CCC(S)CC1; OCN1C[CH]C(S)CC1 + [H]; 4.352
- trifluoromethyl: FC(F)(F)N1CCC(S)CC1; FC(F)(F)N1C[CH]C(S)CC1 + [H]; 4.390
- chloro: SC1CCN(Cl)CC1; SC1[CH]CN(Cl)CC1 + [H]; 4.337
- isopropyl: CC(C)N1CCC(S)CC1; CC(C)N1C[CH]C(S)CC1 + [H]; 4.347
- cyano: N#CN1CCC(S)CC1; N#CN1C[CH]C(S)CC1 + [H]; 4.354
- carboxy: O=C(O)N1CCC(S)CC1; O=C(O)N1C[CH]C(S)CC1 + [H]; 4.343
- methoxy: CON1CCC(S)CC1; CON1C[CH]C(S)CC1 + [H]; 4.370

Proton affinity:

substituent: molecule; product; proton affinity (eV)
- fluoro: OCCNc1cccc(F)c1; OCC[NH2+]c1cccc(F)c1; 9.528
- cyclopropyl: OCCNc1cccc(C2CC2)c1; OCC[NH2+]c1cccc(C2CC2)c1; 9.831
- carboxy: O=C(O)c1cccc(NCCO)c1; O=C(O)c1cccc([NH2+]CCO)c1; 9.575
- acetoxy: CC(=O)Oc1cccc(NCCO)c1; CC(=O)Oc1cccc([NH2+]CCO)c1; 9.800
- vinyl: C=Cc1cccc(NCCO)c1; C=Cc1cccc([NH2+]CCO)c1; 9.742
- methyl: Cc1cccc(NCCO)c1; Cc1cccc([NH2+]CCO)c1; 9.791
- hydroxy: OCCNc1cccc(O)c1; OCC[NH2+]c1cccc(O)c1; 9.734
- trifluoromethyl: OCCNc1cccc(C(F)(F)F)c1; OCC[NH2+]c1cccc(C(F)(F)F)c1; 9.431
- methylthio: CSc1cccc(NCCO)c1; CSc1cccc([NH2+]CCO)c1; 9.769
- methoxycarbonyl: COC(=O)c1cccc(NCCO)c1; COC(=O)c1cccc([NH2+]CCO)c1; 9.670
- aminomethyl: NCc1cccc(NCCO)c1; NCc1cccc([NH2+]CCO)c1; 9.864
- formyl: O=Cc1cccc(NCCO)c1; O=Cc1cccc([NH2+]CCO)c1; 9.511